# Deprotonation enthalpies, calculated (isolated molecules, 298.15 K, from a machine-learned potential, ±1.9 kJ/mol)

## C[Si](C)(C)OC=CN

ion formed,atom,deprotonation enthalpy (kJ/mol)
C[Si](C)(C)OC=C[NH-],N,1555

## C[Si](C)(C)OC=CO

ion formed,atom,deprotonation enthalpy (kJ/mol)
C[Si](C)(C)OC=C[O-],O,1486